Bonds broken and formed, computed (gas phase, 298.15 K, bond dissociation enthalpies in kJ/mol, ±2 kJ/mol)

C#CCCC(=O)NC + O -> C#CCCC(=O)O + CN; broken C-N in C#CCCC(=O)NC 404.2, O-H in O 496.4; formed C-O in C#CCCC(=O)O 458.2, N-H in CN 416.3; ΔH 900.6 - 874.5 = 26.1 kJ/mol